# Electron affinities of radicals, calculated (isolated molecules, 298.15 K, ±0.5 kcal/mol)

| radical | anion | electron affinity (kcal/mol) |
| --- | --- | --- |
| NC(=O)[C]1CCN(Cc2ccccc2)CC1 | NC(=O)[C-]1CCN(Cc2ccccc2)CC1 | 34.2 |
| NC(=O)[C]1CCN(C(N)=O)CC1 | NC(=O)[C-]1CCN(C(N)=O)CC1 | 37.3 |
| NC(=O)[C]1CCN(C(=O)O)CC1 | NC(=O)[C-]1CCN(C(=O)O)CC1 | 38.9 |
| NC(=O)[C]1CCN(Cl)CC1 | NC(=O)[C-]1CCN(Cl)CC1 | 39.0 |
| NC(=O)[C]1CCN(F)CC1 | NC(=O)[C-]1CCN(F)CC1 | 39.5 |
| N#CN1CCC([S])CC1 | N#CN1CCC([S-])CC1 | 59.7 |
| N#CN1CCC([O])CC1 | N#CN1CCC([O-])CC1 | 60.1 |
| [NH]C(=O)N1CCC(C(N)=O)CC1 | [NH-]C(=O)N1CCC(C(N)=O)CC1 | 65.8 |
| [NH]C(=O)C1CCN(Cc2ccccc2)CC1 | [NH-]C(=O)C1CCN(Cc2ccccc2)CC1 | 67.9 |
| [NH]C(=O)C1CCN(C(N)=O)CC1 | [NH-]C(=O)C1CCN(C(N)=O)CC1 | 72.7 |
| [NH]C(=O)C1CCN(Cl)CC1 | [NH-]C(=O)C1CCN(Cl)CC1 | 73.1 |
| [NH]C(=O)C1CCN(F)CC1 | [NH-]C(=O)C1CCN(F)CC1 | 74.0 |
| [NH]C(=O)C1CCN(C(=O)O)CC1 | [NH-]C(=O)C1CCN(C(=O)O)CC1 | 74.5 |
| NC(=O)C1CCN(C([O])=O)CC1 | NC(=O)C1CCN(C(=O)[O-])CC1 | 81.4 |